## Computed reaction energies (isolated molecules, 298.15 K, machine-learned potential, ±3 kJ/mol)

| reaction | heat of reaction (kJ/mol) |
| --- | --- |
| Nc1ccc(-c2ccc[nH]2)cc1 + ClCl -> Nc1ccc(-c2[nH]ccc2Cl)cc1 + Cl | -115.4 |
| Nc1ccc(-c2ccc[nH]2)cc1 + ClCl -> Nc1ccc(-c2ccc[nH]2)cc1Cl + Cl | -128.1 |
| Nc1ccc(-c2ccc[nH]2)cc1 + O[N+](=O)[O-] -> Nc1ccc(-c2ccc([N+](=O)[O-])[nH]2)cc1 + O | -136.1 |
| Nc1ccc(-c2ccc[nH]2)cc1 + O[N+](=O)[O-] -> Nc1ccc(-c2cc([N+](=O)[O-])c[nH]2)cc1 + O | -132.2 |
| c1coc(C2CC2)n1 + O[N+](=O)[O-] -> O=[N+]([O-])c1cnc(C2CC2)o1 + O | -99.5 |
| c1coc(C2CC2)n1 + O[N+](=O)[O-] -> O=[N+]([O-])c1coc(C2CC2)n1 + O | -107.5 |
| c1coc(C2CC2)n1 + ClCl -> ClC1CC1c1ncco1 + Cl | -115.5 |
| c1coc(C2CC2)n1 + ClCl -> Clc1cnc(C2CC2)o1 + Cl | -106.1 |
| CSCC(C)CCN + ClCl -> CSCC(C)(Cl)CCN + Cl | -136.8 |
| CSCC(C)CCN + OO -> CC(CCN)CS(C)=O + O | -224.8 |
| CSCC(C)CCN + C -> CCN + CSCC(C)C | 8.8 |
| CSCC(C)CCN + ClCl -> CSCC(C)C(Cl)CN + Cl | -135.0 |
| CC(C)c1ccc([N+](=O)[O-])cc1 + 3 [H][H] -> CC(C)c1ccc(N)cc1 + 2 O | -452.2 |
| CC(C)c1ccc([N+](=O)[O-])cc1 + C -> CC + CCc1ccc([N+](=O)[O-])cc1 | 16.0 |
| CC(C)c1ccc([N+](=O)[O-])cc1 + ClCl -> CC(C)c1ccc([N+](=O)[O-])cc1Cl + Cl | -115.1 |
| CC(C)c1ccc([N+](=O)[O-])cc1 + ClCl -> CC(CCl)c1ccc([N+](=O)[O-])cc1 + Cl | -117.0 |